**Calculated enthalpies of homolysis (gas phase, 298.15 K, from a machine-learned potential, ±2 kJ/mol)**

C=CC1CC(C(=O)OC)C(=O)O1

bond	radicals formed	enthalpy of homolysis (kJ/mol)
C-C	vinyl radical, [CH]=C + COC(=O)C1C[CH]OC1=O	417.8
C-C	C=CC1C[CH]C(=O)O1 + CO[C]=O	362.8
C-O	C=CC1CC([C]=O)C(=O)O1 + methoxy radical, C[O]	426.3
C-O	C=CC1CC(C([O])=O)C(=O)O1 + methyl radical, [CH3]	377.0
C-H	[CH]=CC1CC(C(=O)OC)C(=O)O1 + hydrogen atom, [H]	468.4
C-H	C=[C]C1CC(C(=O)OC)C(=O)O1 + hydrogen atom, [H]	458.4
C-H	C=C[C]1CC(C(=O)OC)C(=O)O1 + hydrogen atom, [H]	345.7
C-H	C=CC1[CH]C(C(=O)OC)C(=O)O1 + hydrogen atom, [H]	422.8
C-H	C=CC1C[C](C(=O)OC)C(=O)O1 + hydrogen atom, [H]	389.5
C-H	[CH2]OC(=O)C1CC(C=C)OC1=O + hydrogen atom, [H]	419.0

C=CCNC(=O)C(N)CC

bond	radicals formed	enthalpy of homolysis (kJ/mol)
C-C	vinyl radical, [CH]=C + [CH2]NC(=O)C(N)CC	389.5
C-N	allyl radical, [CH2]C=C + CCC(N)C([NH])=O	345.9
C-N	C=CC[NH] + CCC(N)[C]=O	410.5
C-C	C=CCN[C]=O + CC[CH]N	347.4
C-N	C=CCNC(=O)[CH]CC + amino radical, [NH2]	346.9
C-C	C=CCNC(=O)[CH]N + ethyl radical, [CH2]C	323.3
C-C	[CH2]C(N)C(=O)NCC=C + methyl radical, [CH3]	376.1
C-H	[CH]=CCNC(=O)C(N)CC + hydrogen atom, [H]	466.2
C-H	C=[C]CNC(=O)C(N)CC + hydrogen atom, [H]	457.5
C-H	C=C[CH]NC(=O)C(N)CC + hydrogen atom, [H]	329.2
N-H	C=CC[N]C(=O)C(N)CC + hydrogen atom, [H]	458.6
C-H	C=CCNC(=O)[C](N)CC + hydrogen atom, [H]	356.9
N-H	C=CCNC(=O)C([NH])CC + hydrogen atom, [H]	418.7
C-H	C=CCNC(=O)C(N)[CH]C + hydrogen atom, [H]	411.6
C-H	[CH2]CC(N)C(=O)NCC=C + hydrogen atom, [H]	422.1

COCCSC

bond	radicals formed	enthalpy of homolysis (kJ/mol)
C-O	methyl radical, [CH3] + CSCC[O]	348.9
C-O	methoxy radical, C[O] + [CH2]CSC	354.7
C-C	[CH2]OC + [CH2]SC	329.4
C-S	[CH2]COC + C[S]	306.8
C-S	COCC[S] + methyl radical, [CH3]	306.6
C-H	[CH2]OCCSC + hydrogen atom, [H]	403.5
C-H	CO[CH]CSC + hydrogen atom, [H]	390.5
C-H	COC[CH]SC + hydrogen atom, [H]	387.6
C-H	[CH2]SCCOC + hydrogen atom, [H]	391.3

C=CC(OC#N)C(=C)C

bond	radicals formed	enthalpy of homolysis (kJ/mol)
C-C	vinyl radical, [CH]=C + C=C(C)[CH]OC#N	371.7
C-O	C=C[CH]C(=C)C + N#C[O]	184.8
C-O	C=CC([O])C(=C)C + [C]#N	464.2
C-C	C=C[CH]OC#N + C=[C]C	358.0
C-C	C=[C]C(C=C)OC#N + methyl radical, [CH3]	427.5
C-H	[CH]=CC(OC#N)C(=C)C + hydrogen atom, [H]	469.1
C-H	C=[C]C(OC#N)C(=C)C + hydrogen atom, [H]	459.1
C-H	C=C[C](OC#N)C(=C)C + hydrogen atom, [H]	337.0
C-H	[CH]=C(C)C(C=C)OC#N + hydrogen atom, [H]	471.1
C-H	[CH2]C(=C)C(C=C)OC#N + hydrogen atom, [H]	374.4